Enthalpies of isomers of C15H16F2N4O (calculated, gas phase, 298.15 K, ±1.3 kJ/mol)

isomer,relative enthalpy (kJ/mol)
Cc1nnc(C(F)(F)[C@H](C)[C@H]2Cc3ccnnc3C2)cc1O,1
Cc1nnc(C(F)(F)[C@H](C)[C@@H]2Cc3ccnnc3C2)cc1O,0